Computed enthalpies of homolysis (gas phase, 298.15 K, from a machine-learned potential, ±0.5 kcal/mol):

N#Cc1ncccc1Br

bond	radicals formed	enthalpy of homolysis (kcal/mol)
C-C	[C]#N + Brc1[c]nccc1	125.1
C-H	N#Cc1ncc[c]c1Br + [H]	114.1
C-H	N#Cc1nc[c]cc1Br + [H]	113.8
C-H	N#Cc1n[c]ccc1Br + [H]	108.9
C-Br	N#Cc1[c]cccn1 + [Br]	81.1

N#Cc1ncccc1C(=O)O

bond	radicals formed	enthalpy of homolysis (kcal/mol)
C-C	[C]#N + O=C(O)c1[c]nccc1	122.4
C-H	N#Cc1ncc[c]c1C(=O)O + [H]	114.4
C-H	N#Cc1nc[c]cc1C(=O)O + [H]	114.3
O-H	N#Cc1ncccc1C([O])=O + [H]	110.4
C-O	N#Cc1ncccc1[C]=O + [OH]	108.6
C-H	N#Cc1n[c]ccc1C(=O)O + [H]	108.4
C-C	N#Cc1[c]cccn1 + O=[C]O	103.3

N#Cc1ncccc1C1CC1

bond	radicals formed	enthalpy of homolysis (kcal/mol)
C-C	[C]#N + [c]1ncccc1C1CC1	125.1
C-C	N#Cc1[c]cccn1 + [CH]1CC1	114.9
C-H	N#Cc1nc[c]cc1C1CC1 + [H]	113.5
C-H	N#Cc1ncc[c]c1C1CC1 + [H]	111.5
C-H	N#Cc1n[c]ccc1C1CC1 + [H]	108.5
C-H	N#Cc1ncccc1C1[CH]C1 + [H]	108.2
C-H	N#Cc1ncccc1[C]1CC1 + [H]	96.6

N#Cc1ncccc1C=O

bond	radicals formed	enthalpy of homolysis (kcal/mol)
C-C	[C]#N + O=Cc1[c]nccc1	124.1
C-H	N#Cc1ncc[c]c1C=O + [H]	115.3
C-H	N#Cc1nc[c]cc1C=O + [H]	114.1
C-H	N#Cc1n[c]ccc1C=O + [H]	108.6
C-C	N#Cc1[c]cccn1 + [CH]=O	98.1
C-H	N#Cc1ncccc1[C]=O + [H]	92.5

N#Cc1ncccc1Cc1ccccc1

bond	radicals formed	enthalpy of homolysis (kcal/mol)
C-C	[C]#N + [c]1ncccc1Cc1ccccc1	126.6
C-H	N#Cc1nc[c]cc1Cc1ccccc1 + [H]	113.5
C-H	N#Cc1ncccc1Cc1cc[c]cc1 + [H]	113.0
C-H	N#Cc1ncccc1Cc1c[c]ccc1 + [H]	112.6
C-H	N#Cc1ncc[c]c1Cc1ccccc1 + [H]	112.5
C-H	N#Cc1ncccc1Cc1[c]cccc1 + [H]	112.1
C-H	N#Cc1n[c]ccc1Cc1ccccc1 + [H]	108.3
C-C	N#Cc1[c]cccn1 + [CH2]c1ccccc1	93.8
C-C	[CH2]c1cccnc1C#N + [c]1ccccc1	91.0
C-H	N#Cc1ncccc1[CH]c1ccccc1 + [H]	83.4

N#Cc1ncccc1F

bond	radicals formed	enthalpy of homolysis (kcal/mol)
C-F	N#Cc1[c]cccn1 + [F]	124.7
C-C	[C]#N + Fc1[c]nccc1	124.7
C-H	N#Cc1ncc[c]c1F + [H]	115.5
C-H	N#Cc1nc[c]cc1F + [H]	113.8
C-H	N#Cc1n[c]ccc1F + [H]	109.3

N#Cc1ncccc1O

bond	radicals formed	enthalpy of homolysis (kcal/mol)
C-C	[C]#N + Oc1[c]nccc1	126.7
C-H	N#Cc1ncc[c]c1O + [H]	115.1
C-O	N#Cc1[c]cccn1 + [OH]	114.7
C-H	N#Cc1nc[c]cc1O + [H]	113.5
C-H	N#Cc1n[c]ccc1O + [H]	109.2
O-H	N#Cc1ncccc1[O] + [H]	92.8

N#Cc1ncccc1S

bond	radicals formed	enthalpy of homolysis (kcal/mol)
C-C	[C]#N + Sc1[c]nccc1	126.5
C-H	N#Cc1nc[c]cc1S + [H]	113.7
C-H	N#Cc1ncc[c]c1S + [H]	113.4
C-H	N#Cc1n[c]ccc1S + [H]	108.8
C-S	N#Cc1[c]cccn1 + [SH]	90.0
S-H	N#Cc1ncccc1[S] + [H]	84.3